**Isomers (calculated, isolated molecules, 298.15 K)**

C5H10O2 (±0.7 kJ/mol)

| isomer | enthalpy above the lowest of these (kJ/mol) |
| --- | --- |
| C/C(O)=C\CCO | 10.7 |
| C/C(O)=C/CCO | 0.0 |

C6H8O2Si (±1.7 kJ/mol)

| isomer | enthalpy above the lowest of these (kJ/mol) |
| --- | --- |
| C#C[C@H](O)/C=C/C(=O)[SiH3] | 237.0 |
| C#CC(=O)CCC(=O)[SiH3] | 175.4 |
| C#C/C=C/C(=O)OC[SiH3] | 155.4 |
| C#CCC(=O)C(=O)C[SiH3] | 140.5 |
| [SiH3][C@H]1O[C@@H]1c1ccco1 | 139.9 |
| C#C/C(O)=C/C(=O)C[SiH3] | 120.2 |
| O=C([SiH3])Cc1ccco1 | 49.4 |
| O=CC[SiH2]c1ccco1 | 0.0 |

C6H7ClO3 (±1.9 kJ/mol)

| isomer | enthalpy above the lowest of these (kJ/mol) |
| --- | --- |
| C=C(CO/C=C\Cl)C(=O)O | 109.0 |
| CC(=O)CC(=O)CC(=O)Cl | 0.4 |
| O=C(O)CCC(=O)/C=C/Cl | 0.0 |